## Enthalpies of isomers of C10H16N2O (computed, isolated molecules, 298.15 K, machine-learned potential, ±2 kJ/mol)

isomer	enthalpy above the lowest of these (kJ/mol)
CC(C)[C@@](N)(O)Cc1ccncc1	0.0
COc1cccc(NCN(C)C)c1	114.7
NN[C@@H]1CCCc2ccoc2CC1	171.3